# Isomers, computed (gas phase, 298.15 K, from a machine-learned potential, ±2 kJ/mol)

## C12H16N2O2S

| isomer | ΔH relative to the lowest isomer listed (kJ/mol) |
| --- | --- |
| c1cc(SC[C@@H]2CO[C@@H]3OCC[C@H]3C2)cnn1 | 21.9 |
| c1cc(SC[C@@H]2CO[C@H]3OCC[C@H]3C2)cnn1 | 0.0 |
| c1cc(SC[C@@H]2CO[C@H]3OCC[C@@H]3C2)cnn1 | 23.2 |
| c1cc(SC[C@@H]2CO[C@@H]3OCC[C@@H]3C2)cnn1 | 1.2 |

## C4H3F6NO

| isomer | ΔH relative to the lowest isomer listed (kJ/mol) |
| --- | --- |
| N=C(CC(F)(F)F)OC(F)(F)F | 0.0 |
| FC(F)(F)O[C@@H]1N[C@H]1C(F)(F)F | 97.0 |
| FC(F)(F)O[C@@H]1C[N@]1C(F)(F)F | 97.1 |

## C8H12N2O

| isomer | ΔH relative to the lowest isomer listed (kJ/mol) |
| --- | --- |
| C=CCCC(=N)OCCC#N | 64.0 |
| C[C@@H](CCO)c1cnccn1 | 0.0 |
| N#C[C@@H]1CN(C2CC2)CCO1 | 151.1 |

## C7H10O4

| isomer | ΔH relative to the lowest isomer listed (kJ/mol) |
| --- | --- |
| CC[C@@H]1C[C@@H](C(=O)O)OC1=O | 0.0 |
| COC(=O)C(=O)CCC(C)=O | 94.5 |
| CO[C@@H](O)/C=C/C(=O)[C@@H]1CO1 | 316.7 |